Conformers of CC(=O)[C@H]1CCCC[C@H]1C(C)C, computed (gas phase, atoms numbered as in the SMILES, hydrogens last, ±0.1 kcal/mol):

conformer	shape	ΔE (kcal/mol)
1	C1-C2-C4-C5 85°; C8-C9-C10-C11 -61°; C2 on C4 axial; C10 on C9 equatorial	0.00
2	C1-C2-C4-C5 103°; C8-C9-C10-C11 -171°; C2 on C4 axial; C10 on C9 equatorial	1.47
3	C1-C2-C4-C5 170°; C8-C9-C10-C11 -168°; C2 on C4 equatorial; C10 on C9 axial	1.77
4	C1-C2-C4-C5 -54°; C8-C9-C10-C11 -50°; C2 on C4 axial; C10 on C9 equatorial	3.16
5	C1-C2-C4-C5 -43°; C8-C9-C10-C11 43°; C2 on C4 axial; C10 on C9 equatorial	3.85